**Conformers of Cc1ccc(CN(C)C(=O)CC#N)cc1, calculated (isolated molecules, atoms numbered as in the SMILES, hydrogens last, ±0.004 eV)**

conformer	shape	relative energy (eV)
1	C4-C5-C6-N7 68°; C5-C6-N7-C8 75°; C6-N7-C9-O10 3°; N7-C9-C11-C12 57°	0.000
2	C4-C5-C6-N7 -121°; C5-C6-N7-C8 66°; C6-N7-C9-O10 -6°; N7-C9-C11-C12 -67°	0.009
3	C4-C5-C6-N7 -69°; C5-C6-N7-C8 -68°; C6-N7-C9-O10 6°; N7-C9-C11-C12 69°	0.010
4	C4-C5-C6-N7 -170°; C5-C6-N7-C8 83°; C6-N7-C9-O10 170°; N7-C9-C11-C12 -69°	0.016